One bond to hydrogen stretched or pressed, calculated positions (Å) and forces (eV/Å, ±0.009). Atoms in the order of the SMILES, hydrogens last

molecule,bond,relaxed length (Å),length (Å),"force on H, away from its neighbour (eV/Å)",energy above the relaxed shape (eV)
OCC[C@@H]1CC[C@H]1c1ccc(F)cc1,C5–H21,1.091,1.417,-4.390,0.975
COC(=O)C[C@@H](O)[C@H](O)C(N)=O,N11–H23,1.007,0.926,4.706,0.173
Cc1ccc(CC(=N)OCC2CC2)cc1,C14–H31,1.082,1.299,-4.134,0.547
N#CCCC(=O)/C=C(/O)C(=O)O,O12–H19,1.002,0.921,3.605,0.128

# OCC[C@@H]1CC[C@H]1c1ccc(F)cc1

atom,x (Å),y (Å),z (Å),Fx (eV/Å),Fy (eV/Å),Fz (eV/Å)
O1,0.034,-2.568,0.183,0.011,0.031,0.032
C2,-1.038,-2.452,-0.739,-0.024,0.000,-0.005
C3,-0.728,-1.530,-1.907,0.010,-0.036,0.030
C4,-0.637,-0.063,-1.545,0.262,-0.147,-0.229
C5,-0.295,0.955,-2.654,2.226,-1.477,-2.259
C6,0.506,1.760,-1.610,0.181,-0.176,-0.189
C7,0.593,0.473,-0.753,0.016,-0.003,0.015
C8,0.546,0.574,0.741,-0.012,0.014,0.015
C9,1.576,0.049,1.524,0.000,0.001,-0.012
C10,1.547,0.129,2.914,-0.022,0.005,-0.018
C11,0.466,0.745,3.512,0.012,0.001,0.031
F12,0.421,0.827,4.852,0.000,-0.001,-0.019
C13,-0.577,1.280,2.777,0.007,0.002,-0.016
C14,-0.527,1.191,1.392,-0.010,-0.010,-0.014
H15,0.086,-1.759,0.699,0.002,-0.032,-0.020
H16,-1.219,-3.461,-1.106,0.001,0.009,-0.001
H17,-1.949,-2.117,-0.231,-0.007,-0.010,0.005
H18,-1.514,-1.655,-2.659,-0.008,0.008,-0.004
H19,0.210,-1.852,-2.369,-0.019,0.041,0.006
H20,-1.552,0.253,-1.034,-0.032,0.044,-0.055
H21,0.564,0.369,-3.617,-2.684,1.804,2.969
H22,-1.119,1.449,-3.163,0.161,-0.112,-0.262
H23,-0.118,2.507,-1.120,-0.066,0.017,-0.034
H24,1.441,2.221,-1.916,0.001,0.019,0.020
H25,1.472,-0.103,-1.051,-0.015,0.008,-0.011
H26,2.412,-0.439,1.040,0.000,-0.002,0.001
H27,2.339,-0.280,3.523,0.006,-0.003,0.006
H28,-1.404,1.753,3.285,-0.009,0.007,0.008
H29,-1.340,1.609,0.811,0.014,-0.002,0.011

# COC(=O)C[C@@H](O)[C@H](O)C(N)=O

atom,x (Å),y (Å),z (Å),Fx (eV/Å),Fy (eV/Å),Fz (eV/Å)
C1,0.485,3.576,-1.759,-0.008,0.009,0.034
O2,0.891,2.282,-1.292,-0.009,0.010,-0.002
C3,-0.012,1.649,-0.544,-0.017,-0.007,0.010
O4,-1.088,2.128,-0.256,0.024,-0.005,-0.009
C5,0.451,0.279,-0.133,-0.014,0.012,0.009
C6,-0.356,-0.253,1.042,-0.072,0.030,-0.023
O7,-1.737,-0.371,0.729,0.056,-0.032,-0.007
C8,0.131,-1.626,1.495,-0.002,0.002,0.010
O9,1.418,-1.500,2.030,0.011,-0.018,-0.015
C10,0.167,-2.664,0.373,0.116,-0.103,-0.030
N11,-0.987,-2.868,-0.288,3.528,-2.928,-0.601
O12,1.205,-3.270,0.147,-0.081,0.056,0.025
H13,1.324,3.953,-2.330,0.010,0.002,-0.009
H14,-0.400,3.489,-2.383,-0.001,0.002,0.002
H15,0.267,4.227,-0.916,0.006,-0.015,-0.024
H16,0.339,-0.377,-1.000,0.003,0.001,-0.003
H17,1.509,0.311,0.119,0.012,-0.001,-0.002
H18,-0.225,0.419,1.894,0.017,0.004,0.005
H19,-2.017,0.509,0.447,0.010,-0.003,0.007
H20,-0.573,-1.982,2.255,0.005,0.000,-0.001
H21,1.941,-2.182,1.580,-0.008,0.008,0.013
H22,-0.985,-3.513,-1.057,0.018,0.004,0.029
H23,-1.684,-2.270,-0.168,-3.602,2.974,0.583

# Cc1ccc(CC(=N)OCC2CC2)cc1

atom,x (Å),y (Å),z (Å),Fx (eV/Å),Fy (eV/Å),Fz (eV/Å)
C1,1.999,-5.100,-1.725,0.006,0.013,0.037
C2,1.579,-3.665,-1.574,-0.075,0.004,-0.051
C3,0.377,-3.209,-2.112,-0.009,-0.021,0.005
C4,-0.027,-1.890,-1.946,0.046,-0.069,-0.012
C5,0.764,-0.984,-1.242,0.146,0.243,0.155
C6,0.310,0.430,-1.031,-0.012,-0.005,-0.005
C7,-0.532,0.616,0.211,-0.013,-0.004,0.016
N8,-0.901,-0.254,1.057,0.004,0.028,-0.014
O9,-0.873,1.912,0.336,0.013,-0.026,-0.009
C10,-1.677,2.233,1.480,0.019,-0.007,0.021
C11,-1.920,3.704,1.466,0.015,0.017,0.029
C12,-0.856,4.616,2.001,-0.049,-0.009,-0.002
C13,-2.121,4.397,2.785,-0.011,0.018,-0.031
C14,1.968,-1.437,-0.705,2.114,2.309,1.825
C15,2.370,-2.758,-0.873,0.204,0.143,0.168
H16,3.083,-5.188,-1.783,0.005,-0.002,0.005
H17,1.664,-5.693,-0.872,0.010,0.012,-0.019
H18,1.572,-5.542,-2.623,-0.010,-0.001,-0.012
H19,-0.251,-3.893,-2.668,0.001,-0.001,-0.001
H20,-0.965,-1.558,-2.373,0.000,0.018,0.010
H21,1.164,1.104,-0.949,0.012,-0.015,-0.004
H22,-0.279,0.779,-1.880,-0.016,0.008,-0.011
H23,-0.540,-1.163,0.787,0.004,-0.012,0.005
H24,-2.602,1.659,1.432,-0.010,-0.005,0.001
H25,-1.146,1.928,2.384,-0.012,0.016,-0.015
H26,-2.500,4.070,0.631,-0.003,0.004,-0.005
H27,-0.719,5.571,1.518,0.007,0.005,0.002
H28,0.047,4.154,2.369,0.020,-0.008,0.003
H29,-2.059,3.794,3.678,-0.002,-0.002,0.003
H30,-2.840,5.201,2.827,0.019,-0.023,0.003
H31,2.725,-0.611,-0.048,-2.416,-2.623,-2.091
H32,3.313,-3.086,-0.454,-0.006,-0.008,-0.007

# N#CCCC(=O)/C=C(/O)C(=O)O

atom,x (Å),y (Å),z (Å),Fx (eV/Å),Fy (eV/Å),Fz (eV/Å)
N1,1.316,-1.433,4.657,0.003,0.001,-0.006
C2,1.198,-1.459,3.507,-0.002,-0.003,0.021
C3,1.028,-1.458,2.056,-0.001,0.003,-0.008
C4,0.319,-0.191,1.595,-0.007,0.044,0.014
C5,0.103,-0.173,0.102,0.121,-0.294,-0.053
O6,0.477,-1.132,-0.573,-0.048,0.166,0.157
C7,-0.554,1.015,-0.412,-0.046,0.053,-0.100
C8,-0.888,1.314,-1.692,0.054,-0.066,0.097
O9,-1.493,2.468,-1.935,-0.037,0.044,-0.088
C10,-0.691,0.537,-2.990,-0.158,0.318,-0.044
O11,-1.103,1.077,-3.993,0.074,-0.131,0.075
O12,-0.112,-0.629,-2.984,-0.931,0.899,-3.413
H13,2.005,-1.543,1.584,-0.003,0.000,-0.008
H14,0.459,-2.339,1.765,-0.002,0.000,-0.002
H15,-0.652,-0.088,2.083,-0.006,0.000,0.012
H16,0.890,0.698,1.873,0.003,-0.001,0.011
H17,-0.819,1.766,0.321,-0.005,0.011,-0.009
H18,-1.637,2.474,-2.904,-0.005,0.025,0.047
H19,0.132,-0.880,-2.132,0.995,-1.069,3.297